**Calculated tautomeric equilibria (isolated molecules, 298.15 K, ±2 kJ/mol)**

{"tautomer_a": "O=[N+]([O-])c1ccc(COC(=S)C[SiH3])cc1", "tautomer_b": "O=[N+]([O-])c1ccc(COC(S)=C[SiH3])cc1", "delta_h_a_to_b_kj_per_mol": 55.2, "delta_g_a_to_b_kj_per_mol": 53.4}
{"tautomer_a": "OCCc1nnc(Cl)[nH]1", "tautomer_b": "OCCc1nc(Cl)n[nH]1", "delta_h_a_to_b_kj_per_mol": -25.3, "delta_g_a_to_b_kj_per_mol": -24.3}
{"tautomer_a": "OCCc1nnc(Cl)[nH]1", "tautomer_b": "OCC=C1NN=C(Cl)N1", "delta_h_a_to_b_kj_per_mol": 93.1, "delta_g_a_to_b_kj_per_mol": 92.7}
{"tautomer_a": "OCCc1nnc(Cl)[nH]1", "tautomer_b": "OCCc1n[nH]c(Cl)n1", "delta_h_a_to_b_kj_per_mol": -20.5, "delta_g_a_to_b_kj_per_mol": -19.1}
{"tautomer_a": "OCCc1nnc(Cl)[nH]1", "tautomer_b": "OCC=C1N=C(Cl)NN1", "delta_h_a_to_b_kj_per_mol": 122.3, "delta_g_a_to_b_kj_per_mol": 120.9}
{"tautomer_a": "CC(=O)NCC(C)C1(C)CC(Br)Cc2ncnnc21", "tautomer_b": "CC(O)=NCC(C)C1(C)CC(Br)Cc2ncnnc21", "delta_h_a_to_b_kj_per_mol": 69.3, "delta_g_a_to_b_kj_per_mol": 66.8}
{"tautomer_a": "CC(=O)NCC(C)C1(C)CC(Br)Cc2ncnnc21", "tautomer_b": "C=C(O)NCC(C)C1(C)CC(Br)Cc2ncnnc21", "delta_h_a_to_b_kj_per_mol": 116.9, "delta_g_a_to_b_kj_per_mol": 117.2}
{"tautomer_a": "COC(=O)C(N)C(=O)OCBr", "tautomer_b": "COC(=O)C(N)=C(O)OCBr", "delta_h_a_to_b_kj_per_mol": 43.0, "delta_g_a_to_b_kj_per_mol": 46.4}
{"tautomer_a": "COC(=O)C(N)C(=O)OCBr", "tautomer_b": "COC(=O)C(=N)C(O)OCBr", "delta_h_a_to_b_kj_per_mol": 64.6, "delta_g_a_to_b_kj_per_mol": 66.1}
{"tautomer_a": "COC(=O)C(N)C(=O)OCBr", "tautomer_b": "COC(O)=C(N)C(=O)OCBr", "delta_h_a_to_b_kj_per_mol": 61.0, "delta_g_a_to_b_kj_per_mol": 62.5}
{"tautomer_a": "COC(=O)C(N)C(=O)OCBr", "tautomer_b": "COC(O)C(=N)C(=O)OCBr", "delta_h_a_to_b_kj_per_mol": 90.5, "delta_g_a_to_b_kj_per_mol": 91.2}